Reaction thermochemistry (calculated, gas phase, 298.15 K, ±3 kJ/mol)

reaction: type; reaction enthalpy (kJ/mol); Gibbs energy of reaction (kJ/mol); log10 K
Clc1cccnn1 + chlorine (ClCl) -> Clc1cnnc(Cl)c1 + hydrogen chloride (Cl): chlorination of the aromatic ring; -116; -114; 20.0
Clc1cccnn1 + nitric acid (O[N+](=O)[O-]) -> O=[N+]([O-])c1ccnnc1Cl + water (O): nitration of the aromatic ring with nitric acid; -82; -77; 13.4
Clc1cccnn1 + chlorine (ClCl) -> Clc1ccc(Cl)nn1 + hydrogen chloride (Cl): chlorination of the aromatic ring; -119; -115; 20.1
Clc1cccnn1 + nitric acid (O[N+](=O)[O-]) -> O=[N+]([O-])c1cnnc(Cl)c1 + water (O): nitration of the aromatic ring with nitric acid; -101; -96; 16.8
CCC(O)C(=O)OCc1ccccc1 + nitric acid (O[N+](=O)[O-]) -> CCC(O)C(=O)OCc1ccccc1[N+](=O)[O-] + water (O): nitration of the aromatic ring with nitric acid; -112; -106; 18.7
CCC(O)C(=O)OCc1ccccc1 + nitric acid (O[N+](=O)[O-]) -> CCC(O)C(=O)OCc1cccc([N+](=O)[O-])c1 + water (O): nitration of the aromatic ring with nitric acid; -122; -116; 20.4
CCC(O)C(=O)OCc1ccccc1 + water (O) -> CCC(O)C(=O)O + benzyl alcohol (OCc1ccccc1): hydrolysis of the C(=O)-O bond; 23; 12; -2.1
CCC(O)C(=O)OCc1ccccc1 + chlorine (ClCl) -> CCC(O)C(=O)OCc1ccccc1Cl + hydrogen chloride (Cl): chlorination of the aromatic ring; -118; -117; 20.4
CCn1ccc(=O)cc1 + nitric acid (O[N+](=O)[O-]) -> CCn1ccc(=O)cc1[N+](=O)[O-] + water (O): nitration of the aromatic ring with nitric acid; -90; -83; 14.5
CCn1ccc(=O)cc1 + nitric acid (O[N+](=O)[O-]) -> CCn1ccc(=O)c([N+](=O)[O-])c1 + water (O): nitration of the aromatic ring with nitric acid; -103; -98; 17.1
CCn1ccc(=O)cc1 + chlorine (ClCl) -> CC(Cl)n1ccc(=O)cc1 + hydrogen chloride (Cl): chlorination of a saturated carbon; -122; -118; 20.7
CCn1ccc(=O)cc1 + chlorine (ClCl) -> CCn1ccc(=O)cc1Cl + hydrogen chloride (Cl): chlorination of the aromatic ring; -113; -109; 19.1
Nc1nc2ccc(C(=O)O)cc2[nH]1 + chlorine (ClCl) -> Nc1nc2c(Cl)cc(C(=O)O)cc2[nH]1 + hydrogen chloride (Cl): chlorination of the aromatic ring; -117; -115; 20.1
Nc1nc2ccc(C(=O)O)cc2[nH]1 + methylamine (CN) -> CNC(=O)c1ccc2nc(N)[nH]c2c1 + water (O): condensation of the acid with methylamine; -22; -19; 3.4
Nc1nc2ccc(C(=O)O)cc2[nH]1 -> Nc1nc2ccccc2[nH]1 + carbon dioxide (O=C=O): loss of carbon dioxide; -10; -54; 9.5
Nc1nc2ccc(C(=O)O)cc2[nH]1 + nitric acid (O[N+](=O)[O-]) -> Nc1nc2ccc(C(=O)O)c([N+](=O)[O-])c2[nH]1 + water (O): nitration of the aromatic ring with nitric acid; -104; -96; 16.9
C=C(C)[SiH2]OCC(N)=O + hydrogen chloride (Cl) -> CC(C)(Cl)[SiH2]OCC(N)=O: addition of hydrogen chloride to the C=C bond; -65; -16; 2.9
C=C(C)[SiH2]OCC(N)=O + hydrogen bromide (Br) -> CC(C)(Br)[SiH2]OCC(N)=O: addition of hydrogen bromide to the C=C bond; -74; -28; 4.9
C=C(C)[SiH2]OCC(N)=O + methane (C) -> C=C[SiH2]OCC(N)=O + ethane (CC): exchange of groups with methane; 22; 18; -3.1
C=C(C)[SiH2]OCC(N)=O + water (O) -> CC(CO)[SiH2]OCC(N)=O: addition of water to the C=C bond; -22; 26; -4.5
CCC=CC=NC1CCC1 + hydrogen ([H][H]) -> CCC=CC=NCCCC: opening of the four-membered ring with hydrogen; -135; -105; 18.5
CCC=CC=NC1CCC1 + bromine (BrBr) -> CCC(Br)C(Br)C=NC1CCC1: addition of bromine to the C=C bond; -105; -56; 9.7
CCC=CC=NC1CCC1 + hydrogen bromide (Br) -> CCCC(Br)C=NC1CCC1: addition of hydrogen bromide to the C=C bond; -54; -8; 1.5
CCC=CC=NC1CCC1 + water (O) -> CCCC(O)C=NC1CCC1: addition of water to the C=C bond; -30; 19; -3.3
O=CC(=O)c1nnon1 + methane (C) -> formaldehyde (C=O) + CC(=O)c1nnon1: exchange of groups with methane; -6; -12; 2.1
O=CC(=O)c1nnon1 + methylamine (CN) -> CN=C(C=O)c1nnon1 + water (O): imine formation with methylamine; -44; -38; 6.7
O=CC(=O)c1nnon1 + water (O) -> O=CC(O)(O)c1nnon1: hydration of the carbonyl group; -53; -4; 0.7
O=CC(=O)c1nnon1 + water (O) -> O=C(c1nnon1)C(O)O: hydration of the carbonyl group; -55; -7; 1.3
N#Cc1ccc2cccc(Cl)c2c1[N+](=O)[O-] + chlorine (ClCl) -> N#Cc1ccc2cc(Cl)cc(Cl)c2c1[N+](=O)[O-] + hydrogen chloride (Cl): chlorination of the aromatic ring; -117; -115; 20.1
N#Cc1ccc2cccc(Cl)c2c1[N+](=O)[O-] + 3 hydrogen ([H][H]) -> N#Cc1ccc2cccc(Cl)c2c1N + 2 water (O): reduction of the nitro group with hydrogen; -514; -501; 87.8
N#Cc1ccc2cccc(Cl)c2c1[N+](=O)[O-] + chlorine (ClCl) -> N#Cc1ccc2c(Cl)ccc(Cl)c2c1[N+](=O)[O-] + hydrogen chloride (Cl): chlorination of the aromatic ring; -114; -112; 19.5
N#Cc1ccc2cccc(Cl)c2c1[N+](=O)[O-] + nitric acid (O[N+](=O)[O-]) -> N#Cc1ccc2c([N+](=O)[O-])ccc(Cl)c2c1[N+](=O)[O-] + water (O): nitration of the aromatic ring with nitric acid; -95; -89; 15.7
COC(C)(OC)[Si](C)(C)C + chlorine (ClCl) -> COC(CCl)(OC)[Si](C)(C)C + hydrogen chloride (Cl): chlorination of a saturated carbon; -111; -108; 18.9
COC(C)(OC)[Si](C)(C)C + chlorine (ClCl) -> COC(C)(OCCl)[Si](C)(C)C + hydrogen chloride (Cl): chlorination of a saturated carbon; -129; -125; 21.8
COC(C)(OC)[Si](C)(C)C + methane (C) -> ethane (CC) + COC(OC)[Si](C)(C)C: exchange of groups with methane; 26; 18; -3.2
N#CC1CCCCC1Cl -> N#CC1=CCCCC1 + hydrogen chloride (Cl): loss of hydrogen chloride; 52; 5; -0.8
N#CC1CCCCC1Cl + water (O) -> N#CC1CCCCC1O + hydrogen chloride (Cl): exchange of chlorine for hydroxyl; 15; 16; -2.9
N#CC1CCCCC1Cl + methane (C) -> hydrogen cyanide (C#N) + CC1CCCCC1Cl: exchange of groups with methane; 32; 30; -5.2
N#CC1CCCCC1Cl + water (O) -> NC(=O)C1CCCCC1Cl: addition of water to the C≡N bond; -78; -32; 5.6
C=CC(S(C)=O)S(C)=O + hydrogen bromide (Br) -> CS(=O)C(CCBr)S(C)=O: addition of hydrogen bromide to the C=C bond; -73; -26; 4.5
C=CC(S(C)=O)S(C)=O + methane (C) -> ethylene (C=C) + CC(S(C)=O)S(C)=O: exchange of groups with methane; 21; 18; -3.1
C=CC(S(C)=O)S(C)=O + hydrogen chloride (Cl) -> CC(Cl)C(S(C)=O)S(C)=O: addition of hydrogen chloride to the C=C bond; -61; -14; 2.4
C=CC(S(C)=O)S(C)=O + chlorine (ClCl) -> C=CC(S(C)=O)S(=O)CCl + hydrogen chloride (Cl): chlorination of a saturated carbon; -104; -101; 17.7
Oc1ccnc(O)c1 + nitric acid (O[N+](=O)[O-]) -> O=[N+]([O-])c1cc(O)cc(O)n1 + water (O): nitration of the aromatic ring with nitric acid; -118; -112; 19.7
Oc1ccnc(O)c1 + chlorine (ClCl) -> Oc1cc(O)nc(Cl)c1 + hydrogen chloride (Cl): chlorination of the aromatic ring; -126; -124; 21.7
Oc1ccnc(O)c1 + nitric acid (O[N+](=O)[O-]) -> O=[N+]([O-])c1cnc(O)cc1O + water (O): nitration of the aromatic ring with nitric acid; -136; -128; 22.5
Oc1ccnc(O)c1 + chlorine (ClCl) -> Oc1ccnc(O)c1Cl + hydrogen chloride (Cl): chlorination of the aromatic ring; -118; -116; 20.3